Geometry, computed (gas phase, Å, at the energy minimum)

32
C9H17NO2S3
H 1.255 -0.893 -0.648
H 0.539 1.224 -0.983
H 3.758 -0.505 1.801
C -2.966 3.395 -1.976
H -1.559 0.935 0.029
H 2.358 -3.996 1.229
S 2.019 0.562 3.189
C 0.847 -2.726 0.428
C 0.513 -1.288 0.055
O -1.720 3.689 -1.395
H 3.235 -2.602 2.938
C 2.421 -2.166 2.359
H -1.115 2.953 -1.587
S -1.113 -1.298 -0.727
H 2.010 0.888 0.761
H 3.008 -2.641 0.333
H -4.644 2.068 -1.758
C 2.229 -2.928 1.046
H -2.891 3.303 -3.064
H -3.623 2.174 -0.322
O 0.453 -0.428 1.195
C 1.695 0.136 1.481
N -0.285 1.229 -1.572
C -1.368 0.499 -0.950
S -2.875 0.572 -1.943
C 2.737 -0.714 2.100
H 1.516 -2.238 2.962
H -0.050 0.817 -2.467
H 0.083 -3.068 1.128
H -3.616 4.243 -1.755
C -3.611 2.141 -1.411
H 0.758 -3.334 -0.475

Structure: N[C@@H](SCCO)S[C@@H]1CCC[C@@H]2S[C@@H]2O1